Calculated enthalpies of homolysis (isolated molecules, 298.15 K, some bonds left out, machine-learned potential, ±0.02 eV):

**COC(=O)CCC(C)N**

bond: radicals formed; enthalpy of homolysis (eV)
C-H: [CH2]C(N)CCC(=O)OC + [H] (hydrogen atom); 4.438
C-O: C[O] (methoxy radical) + CC(N)CC[C]=O; 4.362
C-H: COC(=O)C[CH]C(C)N + [H] (hydrogen atom); 4.357
N-H: COC(=O)CCC(C)[NH] + [H] (hydrogen atom); 4.351
C-H: [CH2]OC(=O)CCC(C)N + [H] (hydrogen atom); 4.307
C-H: COC(=O)[CH]CC(C)N + [H] (hydrogen atom); 4.120
C-C: CO[C]=O + [CH2]CC(C)N; 4.091
C-H: COC(=O)CC[C](C)N + [H] (hydrogen atom); 3.965
C-O: [CH3] (methyl radical) + CC(N)CCC([O])=O; 3.802
C-C: [CH2]C(=O)OC + [CH2]C(C)N; 3.796
C-N: C[CH]CCC(=O)OC + [NH2] (amino radical); 3.782
C-C: [CH2]CC(=O)OC + C[CH]N; 3.629
C-C: COC(=O)CC[CH]N + [CH3] (methyl radical); 3.593

**CC(CCN)ON=O**

C-H: [CH2]C(CCN)ON=O + [H] (hydrogen atom); 4.461
C-H: CC([CH]CN)ON=O + [H] (hydrogen atom); 4.366
N-H: CC(CC[NH])ON=O + [H] (hydrogen atom); 4.307
C-H: C[C](CCN)ON=O + [H] (hydrogen atom); 4.256
C-H: CC(C[CH]N)ON=O + [H] (hydrogen atom); 3.970
C-C: [CH3] (methyl radical) + NCC[CH]ON=O; 3.869
C-N: [CH2]CC(C)ON=O + [NH2] (amino radical); 3.739
C-C: [CH2]C(C)ON=O + [CH2]N; 3.638
C-O: C[CH]CCN + [O]N=O; 2.687
N-O: CC([O])CCN + [N]=O; 1.833